Bond strengths of C=CCC(N)C(F)F (calculated, isolated molecules, 298.15 K, machine-learned potential, ±0.5 kcal/mol)

bond: radicals formed | bond dissociation enthalpy (kcal/mol)
C-C: allyl radical ([CH2]C=C) + N[CH]C(F)F | 69.8
C-H: C=C[CH]C(N)C(F)F + hydrogen atom ([H]) | 87.5
C-C: C=CC[CH]N + F[CH]F | 89.2
C-N: C=CC[CH]C(F)F + amino radical ([NH2]) | 89.4
C-H: C=CC[C](N)C(F)F + hydrogen atom ([H]) | 92.0
C-C: vinyl radical ([CH]=C) + [CH2]C(N)C(F)F | 101.8
C-H: C=CCC(N)[C](F)F + hydrogen atom ([H]) | 102.6
N-H: C=CCC([NH])C(F)F + hydrogen atom ([H]) | 102.9
C-H: C=[C]CC(N)C(F)F + hydrogen atom ([H]) | 108.1
C-H: [CH]=CCC(N)C(F)F + hydrogen atom ([H]) | 111.5
C-F: C=CCC(N)[CH]F + fluorine atom ([F]) | 122.2